**Heats of reaction (computed, gas phase, 298.15 K, from a machine-learned potential, ±3 kJ/mol)**

reaction	type	ΔH (kJ/mol)
N#CCCC(=O)OO[N+](=O)[O-] + methane (C) → peroxyacetyl nitrate (CC(=O)OO[N+](=O)[O-]) + CCC#N	exchange of groups with methane	0.4
N#CCCC(=O)OO[N+](=O)[O-] + chlorine (ClCl) → N#CC(Cl)CC(=O)OO[N+](=O)[O-] + hydrogen chloride (Cl)	chlorination of a saturated carbon	-93.1
N#CCCC(=O)OO[N+](=O)[O-] + water (O) → NC(=O)CCC(=O)OO[N+](=O)[O-]	addition of water to the C≡N bond	-84.9
N#CCCC(=O)OO[N+](=O)[O-] + chlorine (ClCl) → N#CCC(Cl)C(=O)OO[N+](=O)[O-] + hydrogen chloride (Cl)	chlorination of a saturated carbon	-94.1
N#CCCC(=O)OO[N+](=O)[O-] + methane (C) → acetonitrile (CC#N) + CCC(=O)OO[N+](=O)[O-]	exchange of groups with methane	-3.4
CC1SC(OCC[Si](C)(C)CBr)CCN1[Si](C)(C)C + ammonia (N) → CC1SC(OCC[Si](C)(C)CN)CCN1[Si](C)(C)C + hydrogen bromide (Br)	exchange of bromine for amino	41.7
CC1SC(OCC[Si](C)(C)CBr)CCN1[Si](C)(C)C + chlorine (ClCl) → CC1SC(OCC[Si](C)(C)CBr)C(Cl)CN1[Si](C)(C)C + hydrogen chloride (Cl)	chlorination of a saturated carbon	-131.8
CC1SC(OCC[Si](C)(C)CBr)CCN1[Si](C)(C)C + chlorine (ClCl) → CC1(Cl)SC(OCC[Si](C)(C)CBr)CCN1[Si](C)(C)C + hydrogen chloride (Cl)	chlorination of a saturated carbon	-136.3
CC1SC(OCC[Si](C)(C)CBr)CCN1[Si](C)(C)C + methane (C) → CCOC1CCN([Si](C)(C)C)C(C)S1 + C[Si](C)(C)CBr	exchange of groups with methane	-1.9
CC1SC(OCC[Si](C)(C)CBr)CCN1[Si](C)(C)C + hydrogen chloride (Cl) → CC1SC(OCC[Si](C)(C)CCl)CCN1[Si](C)(C)C + hydrogen bromide (Br)	exchange of bromine for chlorine	5.1
CC1SC(OCC[Si](C)(C)CBr)CCN1[Si](C)(C)C + hydrogen peroxide (OO) → CC1N([Si](C)(C)C)CCC(OCC[Si](C)(C)CBr)S1=O + water (O)	oxidation of the sulfur atom with hydrogen peroxide	-229.0
CC#CC(O)C=CS(C)=O + hydrogen bromide (Br) → CC#CC(O)C(Br)CS(C)=O	addition of hydrogen bromide to the C=C bond	-90.1
CC#CC(O)C=CS(C)=O + hydrogen chloride (Cl) → CC#CC(O)C(Cl)CS(C)=O	addition of hydrogen chloride to the C=C bond	-68.4
CC#CC(O)C=CS(C)=O + chlorine (ClCl) → CS(=O)C=CC(O)C#CCCl + hydrogen chloride (Cl)	chlorination of a saturated carbon	-98.9
CC#CC(O)C=CS(C)=O + bromine (BrBr) → CC#CC(O)C(Br)C(Br)S(C)=O	addition of bromine to the C=C bond	-115.6
CC#CC(O)C=CS(C)=O + chlorine (ClCl) → CC#CC(O)C=CS(=O)CCl + hydrogen chloride (Cl)	chlorination of a saturated carbon	-104.2
CC#CC(O)C=CS(C)=O + hydrogen ([H][H]) → CC#CC(O)CCS(C)=O	hydrogenation of the C=C bond	-143.2
CC#CC(O)C=CS(C)=O + hydrogen ([H][H]) → CC=CC(O)C=CS(C)=O	hydrogenation of the C#C bond to C=C	-175.1
CC#CC(O)C=CS(C)=O + methane (C) → C=CS(C)=O + CC#CC(C)O	exchange of groups with methane	15.6
CC(C)(C)C1CCC(CCO)CCC1C(F)F → C=CC1CCC(C(F)F)C(C(C)(C)C)CC1 + water (O)	loss of water	43.2
CC(C)(C)C1CCC(CCO)CCC1C(F)F → CC(C)(C)C1CCC(CC=O)CCC1C(F)F + hydrogen ([H][H])	loss of hydrogen from the alcohol	76.6
CC(C)(C)C1CCC(CCO)CCC1C(F)F + chlorine (ClCl) → CC(C)(C)C1CCC(CCO)CCC1(Cl)C(F)F + hydrogen chloride (Cl)	chlorination of a saturated carbon	-104.5
CC(C)(C)C1CCC(CCO)CCC1C(F)F + methane (C) → ethane (CC) + CC(C)C1CCC(CCO)CCC1C(F)F	exchange of groups with methane	17.6
CC(C)(C)C1CCC(CCO)CCC1C(F)F + methane (C) → CC1CCC(CCO)CCC1C(C)(C)C + FCF	exchange of groups with methane	45.3
CC(C)(C)C1CCC(CCO)CCC1C(F)F + chlorine (ClCl) → CC(C)(C)C1CCC(CC(O)Cl)CCC1C(F)F + hydrogen chloride (Cl)	chlorination of a saturated carbon	-131.4